# Computed reaction energies (isolated molecules, 298.15 K, ±4 kJ/mol)

reaction	type	heat of reaction (kJ/mol)	Gibbs energy of reaction (kJ/mol)
OCc1ccc(CO)nc1 + nitric acid, O[N+](=O)[O-] → O=[N+]([O-])c1cc(CO)ncc1CO + water, O	nitration of the aromatic ring with nitric acid	-112.5	-103.4
OCc1ccc(CO)nc1 + nitric acid, O[N+](=O)[O-] → O=[N+]([O-])c1cc(CO)cnc1CO + water, O	nitration of the aromatic ring with nitric acid	-108.1	-100.0
Oc1cccc(NCCc2ccccc2)c1 + nitric acid, O[N+](=O)[O-] → O=[N+]([O-])c1ccc(CCNc2cccc(O)c2)cc1 + water, O	nitration of the aromatic ring with nitric acid	-128.3	-121.5
Oc1cccc(NCCc2ccccc2)c1 + chlorine, ClCl → Oc1cccc(NC(Cl)Cc2ccccc2)c1 + hydrogen chloride, Cl	chlorination of a saturated carbon	-141.0	-138.5
COC(=O)c1cc2cccc(C(C)(C)C)c2[nH]1 + chlorine, ClCl → CC(C)(C)c1cccc2cc(C(=O)OCCl)[nH]c12 + hydrogen chloride, Cl	chlorination of a saturated carbon	-117.5	-112.9
COC(=O)c1cc2cccc(C(C)(C)C)c2[nH]1 + chlorine, ClCl → COC(=O)c1cc2c(Cl)ccc(C(C)(C)C)c2[nH]1 + hydrogen chloride, Cl	chlorination of the aromatic ring	-126.1	-124.1
CS(=O)(=O)c1coc([N+](=O)[O-])n1 + nitric acid, O[N+](=O)[O-] → CS(=O)(=O)c1nc([N+](=O)[O-])oc1[N+](=O)[O-] + water, O	nitration of the aromatic ring with nitric acid	-51.3	-44.7
CS(=O)(=O)c1coc([N+](=O)[O-])n1 + chlorine, ClCl → CS(=O)(=O)c1nc([N+](=O)[O-])oc1Cl + hydrogen chloride, Cl	chlorination of the aromatic ring	-94.7	-91.8